Enthalpies of homolysis (calculated, isolated molecules, 298.15 K, ±2 kJ/mol):

CC(=O)CC1CCC=CC1c1ccccc1

{"bond": "C-C", "radicals_formed": "[CH3] (methyl radical) + O=[C]CC1CCC=CC1c1ccccc1", "enthalpy_of_homolysis_kj_per_mol": 353.8}
{"bond": "C-C", "radicals_formed": "C[C]=O (acetyl radical) + [CH2]C1CCC=CC1c1ccccc1", "enthalpy_of_homolysis_kj_per_mol": 353.4}
{"bond": "C-C", "radicals_formed": "[CH2]C(C)=O + [CH]1CCC=CC1c1ccccc1", "enthalpy_of_homolysis_kj_per_mol": 354.4}
{"bond": "C-C", "radicals_formed": "CC(=O)CC1[CH]C=CCC1 + [c]1ccccc1 (phenyl radical)", "enthalpy_of_homolysis_kj_per_mol": 368.9}
{"bond": "C-H", "radicals_formed": "[CH2]C(=O)CC1CCC=CC1c1ccccc1 + [H] (hydrogen atom)", "enthalpy_of_homolysis_kj_per_mol": 403.4}
{"bond": "C-H", "radicals_formed": "CC(=O)[CH]C1CCC=CC1c1ccccc1 + [H] (hydrogen atom)", "enthalpy_of_homolysis_kj_per_mol": 386.6}
{"bond": "C-H", "radicals_formed": "CC(=O)C[C]1CCC=CC1c1ccccc1 + [H] (hydrogen atom)", "enthalpy_of_homolysis_kj_per_mol": 405.4}
{"bond": "C-H", "radicals_formed": "CC(=O)CC1[CH]CC=CC1c1ccccc1 + [H] (hydrogen atom)", "enthalpy_of_homolysis_kj_per_mol": 411.4}
{"bond": "C-H", "radicals_formed": "CC(=O)CC1C[CH]C=CC1c1ccccc1 + [H] (hydrogen atom)", "enthalpy_of_homolysis_kj_per_mol": 350.9}
{"bond": "C-H", "radicals_formed": "CC(=O)CC1CC[C]=CC1c1ccccc1 + [H] (hydrogen atom)", "enthalpy_of_homolysis_kj_per_mol": 457.9}
{"bond": "C-H", "radicals_formed": "CC(=O)CC1CCC=[C]C1c1ccccc1 + [H] (hydrogen atom)", "enthalpy_of_homolysis_kj_per_mol": 459.0}
{"bond": "C-H", "radicals_formed": "CC(=O)CC1CCC=C[C]1c1ccccc1 + [H] (hydrogen atom)", "enthalpy_of_homolysis_kj_per_mol": 337.2}
{"bond": "C-H", "radicals_formed": "CC(=O)CC1CCC=CC1c1[c]cccc1 + [H] (hydrogen atom)", "enthalpy_of_homolysis_kj_per_mol": 469.7}
{"bond": "C-H", "radicals_formed": "CC(=O)CC1CCC=CC1c1c[c]ccc1 + [H] (hydrogen atom)", "enthalpy_of_homolysis_kj_per_mol": 470.2}
{"bond": "C-H", "radicals_formed": "CC(=O)CC1CCC=CC1c1cc[c]cc1 + [H] (hydrogen atom)", "enthalpy_of_homolysis_kj_per_mol": 472.6}

CC(=O)NC1C=CCCC1

{"bond": "C-C", "radicals_formed": "[CH3] (methyl radical) + O=[C]NC1C=CCCC1", "enthalpy_of_homolysis_kj_per_mol": 367.5}
{"bond": "C-N", "radicals_formed": "C[C]=O (acetyl radical) + [NH]C1C=CCCC1", "enthalpy_of_homolysis_kj_per_mol": 404.4}
{"bond": "C-N", "radicals_formed": "CC([NH])=O + [CH]1C=CCCC1", "enthalpy_of_homolysis_kj_per_mol": 339.2}
{"bond": "C-H", "radicals_formed": "[CH2]C(=O)NC1C=CCCC1 + [H] (hydrogen atom)", "enthalpy_of_homolysis_kj_per_mol": 411.8}
{"bond": "N-H", "radicals_formed": "CC(=O)[N]C1C=CCCC1 + [H] (hydrogen atom)", "enthalpy_of_homolysis_kj_per_mol": 448.5}
{"bond": "C-H", "radicals_formed": "CC(=O)N[C]1C=CCCC1 + [H] (hydrogen atom)", "enthalpy_of_homolysis_kj_per_mol": 341.0}
{"bond": "C-H", "radicals_formed": "CC(=O)NC1[C]=CCCC1 + [H] (hydrogen atom)", "enthalpy_of_homolysis_kj_per_mol": 460.1}
{"bond": "C-H", "radicals_formed": "CC(=O)NC1C=[C]CCC1 + [H] (hydrogen atom)", "enthalpy_of_homolysis_kj_per_mol": 456.8}
{"bond": "C-H", "radicals_formed": "CC(=O)NC1C=C[CH]CC1 + [H] (hydrogen atom)", "enthalpy_of_homolysis_kj_per_mol": 352.9}
{"bond": "C-H", "radicals_formed": "CC(=O)NC1C=CC[CH]C1 + [H] (hydrogen atom)", "enthalpy_of_homolysis_kj_per_mol": 413.3}
{"bond": "C-H", "radicals_formed": "CC(=O)NC1[CH]CCC=C1 + [H] (hydrogen atom)", "enthalpy_of_homolysis_kj_per_mol": 418.6}

CC(=O)NC1C=CCCC1C(C)C

{"bond": "C-C", "radicals_formed": "[CH3] (methyl radical) + CC(C)C1CCC=CC1N[C]=O", "enthalpy_of_homolysis_kj_per_mol": 368.6}
{"bond": "C-N", "radicals_formed": "C[C]=O (acetyl radical) + CC(C)C1CCC=CC1[NH]", "enthalpy_of_homolysis_kj_per_mol": 407.0}
{"bond": "C-N", "radicals_formed": "CC([NH])=O + CC(C)C1[CH]C=CCC1", "enthalpy_of_homolysis_kj_per_mol": 341.9}
{"bond": "C-C", "radicals_formed": "CC(=O)NC1[CH]CCC=C1 + C[CH]C (isopropyl radical)", "enthalpy_of_homolysis_kj_per_mol": 364.2}
{"bond": "C-C", "radicals_formed": "C[CH]C1CCC=CC1NC(C)=O + [CH3] (methyl radical)", "enthalpy_of_homolysis_kj_per_mol": 367.4}
{"bond": "C-H", "radicals_formed": "[CH2]C(=O)NC1C=CCCC1C(C)C + [H] (hydrogen atom)", "enthalpy_of_homolysis_kj_per_mol": 415.3}
{"bond": "N-H", "radicals_formed": "CC(=O)[N]C1C=CCCC1C(C)C + [H] (hydrogen atom)", "enthalpy_of_homolysis_kj_per_mol": 447.7}
{"bond": "C-H", "radicals_formed": "CC(=O)N[C]1C=CCCC1C(C)C + [H] (hydrogen atom)", "enthalpy_of_homolysis_kj_per_mol": 345.0}
{"bond": "C-H", "radicals_formed": "CC(=O)NC1[C]=CCCC1C(C)C + [H] (hydrogen atom)", "enthalpy_of_homolysis_kj_per_mol": 461.1}
{"bond": "C-H", "radicals_formed": "CC(=O)NC1C=[C]CCC1C(C)C + [H] (hydrogen atom)", "enthalpy_of_homolysis_kj_per_mol": 457.9}
{"bond": "C-H", "radicals_formed": "CC(=O)NC1C=C[CH]CC1C(C)C + [H] (hydrogen atom)", "enthalpy_of_homolysis_kj_per_mol": 352.6}
{"bond": "C-H", "radicals_formed": "CC(=O)NC1C=CC[CH]C1C(C)C + [H] (hydrogen atom)", "enthalpy_of_homolysis_kj_per_mol": 412.4}
{"bond": "C-H", "radicals_formed": "CC(=O)NC1C=CCC[C]1C(C)C + [H] (hydrogen atom)", "enthalpy_of_homolysis_kj_per_mol": 408.2}
{"bond": "C-H", "radicals_formed": "C[C](C)C1CCC=CC1NC(C)=O + [H] (hydrogen atom)", "enthalpy_of_homolysis_kj_per_mol": 400.9}
{"bond": "C-H", "radicals_formed": "[CH2]C(C)C1CCC=CC1NC(C)=O + [H] (hydrogen atom)", "enthalpy_of_homolysis_kj_per_mol": 422.8}

CC(=O)NC1C=CCCC1C=O

{"bond": "C-C", "radicals_formed": "[CH3] (methyl radical) + O=[C]NC1C=CCCC1C=O", "enthalpy_of_homolysis_kj_per_mol": 371.7}
{"bond": "C-N", "radicals_formed": "C[C]=O (acetyl radical) + [NH]C1C=CCCC1C=O", "enthalpy_of_homolysis_kj_per_mol": 407.1}
{"bond": "C-N", "radicals_formed": "CC([NH])=O + O=CC1[CH]C=CCC1", "enthalpy_of_homolysis_kj_per_mol": 341.1}
{"bond": "C-C", "radicals_formed": "CC(=O)NC1[CH]CCC=C1 + [CH]=O (formyl radical)", "enthalpy_of_homolysis_kj_per_mol": 350.8}
{"bond": "C-H", "radicals_formed": "[CH2]C(=O)NC1C=CCCC1C=O + [H] (hydrogen atom)", "enthalpy_of_homolysis_kj_per_mol": 412.7}
{"bond": "N-H", "radicals_formed": "CC(=O)[N]C1C=CCCC1C=O + [H] (hydrogen atom)", "enthalpy_of_homolysis_kj_per_mol": 449.6}
{"bond": "C-H", "radicals_formed": "CC(=O)N[C]1C=CCCC1C=O + [H] (hydrogen atom)", "enthalpy_of_homolysis_kj_per_mol": 340.1}
{"bond": "C-H", "radicals_formed": "CC(=O)NC1[C]=CCCC1C=O + [H] (hydrogen atom)", "enthalpy_of_homolysis_kj_per_mol": 461.7}
{"bond": "C-H", "radicals_formed": "CC(=O)NC1C=[C]CCC1C=O + [H] (hydrogen atom)", "enthalpy_of_homolysis_kj_per_mol": 458.4}
{"bond": "C-H", "radicals_formed": "CC(=O)NC1C=C[CH]CC1C=O + [H] (hydrogen atom)", "enthalpy_of_homolysis_kj_per_mol": 352.6}
{"bond": "C-H", "radicals_formed": "CC(=O)NC1C=CC[CH]C1C=O + [H] (hydrogen atom)", "enthalpy_of_homolysis_kj_per_mol": 414.4}
{"bond": "C-H", "radicals_formed": "CC(=O)NC1C=CCC[C]1C=O + [H] (hydrogen atom)", "enthalpy_of_homolysis_kj_per_mol": 371.0}
{"bond": "C-H", "radicals_formed": "CC(=O)NC1C=CCCC1[C]=O + [H] (hydrogen atom)", "enthalpy_of_homolysis_kj_per_mol": 373.7}

CC(=O)NC1C=CCCC1S(C)(=O)=O

{"bond": "C-C", "radicals_formed": "[CH3] (methyl radical) + CS(=O)(=O)C1CCC=CC1N[C]=O", "enthalpy_of_homolysis_kj_per_mol": 376.2}
{"bond": "C-N", "radicals_formed": "C[C]=O (acetyl radical) + CS(=O)(=O)C1CCC=CC1[NH]", "enthalpy_of_homolysis_kj_per_mol": 407.0}
{"bond": "C-N", "radicals_formed": "CC([NH])=O + CS(=O)(=O)C1[CH]C=CCC1", "enthalpy_of_homolysis_kj_per_mol": 342.4}
{"bond": "C-S", "radicals_formed": "CC(=O)NC1[CH]CCC=C1 + C[S](=O)=O", "enthalpy_of_homolysis_kj_per_mol": 308.2}
{"bond": "C-S", "radicals_formed": "CC(=O)NC1C=CCCC1[S](=O)=O + [CH3] (methyl radical)", "enthalpy_of_homolysis_kj_per_mol": 303.3}
{"bond": "C-H", "radicals_formed": "[CH2]C(=O)NC1C=CCCC1S(C)(=O)=O + [H] (hydrogen atom)", "enthalpy_of_homolysis_kj_per_mol": 418.5}
{"bond": "N-H", "radicals_formed": "CC(=O)[N]C1C=CCCC1S(C)(=O)=O + [H] (hydrogen atom)", "enthalpy_of_homolysis_kj_per_mol": 453.8}
{"bond": "C-H", "radicals_formed": "CC(=O)N[C]1C=CCCC1S(C)(=O)=O + [H] (hydrogen atom)", "enthalpy_of_homolysis_kj_per_mol": 339.7}
{"bond": "C-H", "radicals_formed": "CC(=O)NC1[C]=CCCC1S(C)(=O)=O + [H] (hydrogen atom)", "enthalpy_of_homolysis_kj_per_mol": 464.6}
{"bond": "C-H", "radicals_formed": "CC(=O)NC1C=[C]CCC1S(C)(=O)=O + [H] (hydrogen atom)", "enthalpy_of_homolysis_kj_per_mol": 460.2}
{"bond": "C-H", "radicals_formed": "CC(=O)NC1C=C[CH]CC1S(C)(=O)=O + [H] (hydrogen atom)", "enthalpy_of_homolysis_kj_per_mol": 353.2}
{"bond": "C-H", "radicals_formed": "CC(=O)NC1C=CC[CH]C1S(C)(=O)=O + [H] (hydrogen atom)", "enthalpy_of_homolysis_kj_per_mol": 415.5}
{"bond": "C-H", "radicals_formed": "CC(=O)NC1C=CCC[C]1S(C)(=O)=O + [H] (hydrogen atom)", "enthalpy_of_homolysis_kj_per_mol": 410.6}
{"bond": "C-H", "radicals_formed": "[CH2]S(=O)(=O)C1CCC=CC1NC(C)=O + [H] (hydrogen atom)", "enthalpy_of_homolysis_kj_per_mol": 435.1}

CC(=O)NC1C=CCCC1c1ccc(C)cc1

{"bond": "C-C", "radicals_formed": "[CH3] (methyl radical) + Cc1ccc(C2CCC=CC2N[C]=O)cc1", "enthalpy_of_homolysis_kj_per_mol": 369.5}
{"bond": "C-N", "radicals_formed": "C[C]=O (acetyl radical) + Cc1ccc(C2CCC=CC2[NH])cc1", "enthalpy_of_homolysis_kj_per_mol": 406.9}
{"bond": "C-N", "radicals_formed": "CC([NH])=O + Cc1ccc(C2[CH]C=CCC2)cc1", "enthalpy_of_homolysis_kj_per_mol": 338.7}
{"bond": "C-C", "radicals_formed": "CC(=O)NC1[CH]CCC=C1 + Cc1cc[c]cc1", "enthalpy_of_homolysis_kj_per_mol": 431.4}
{"bond": "C-C", "radicals_formed": "CC(=O)NC1C=CCCC1c1cc[c]cc1 + [CH3] (methyl radical)", "enthalpy_of_homolysis_kj_per_mol": 432.1}
{"bond": "C-H", "radicals_formed": "[CH2]C(=O)NC1C=CCCC1c1ccc(C)cc1 + [H] (hydrogen atom)", "enthalpy_of_homolysis_kj_per_mol": 412.6}
{"bond": "N-H", "radicals_formed": "CC(=O)[N]C1C=CCCC1c1ccc(C)cc1 + [H] (hydrogen atom)", "enthalpy_of_homolysis_kj_per_mol": 443.5}
{"bond": "C-H", "radicals_formed": "CC(=O)N[C]1C=CCCC1c1ccc(C)cc1 + [H] (hydrogen atom)", "enthalpy_of_homolysis_kj_per_mol": 334.8}
{"bond": "C-H", "radicals_formed": "CC(=O)NC1[C]=CCCC1c1ccc(C)cc1 + [H] (hydrogen atom)", "enthalpy_of_homolysis_kj_per_mol": 461.8}
{"bond": "C-H", "radicals_formed": "CC(=O)NC1C=[C]CCC1c1ccc(C)cc1 + [H] (hydrogen atom)", "enthalpy_of_homolysis_kj_per_mol": 457.9}
{"bond": "C-H", "radicals_formed": "CC(=O)NC1C=C[CH]CC1c1ccc(C)cc1 + [H] (hydrogen atom)", "enthalpy_of_homolysis_kj_per_mol": 349.8}
{"bond": "C-H", "radicals_formed": "CC(=O)NC1C=CC[CH]C1c1ccc(C)cc1 + [H] (hydrogen atom)", "enthalpy_of_homolysis_kj_per_mol": 413.3}
{"bond": "C-H", "radicals_formed": "CC(=O)NC1C=CCC[C]1c1ccc(C)cc1 + [H] (hydrogen atom)", "enthalpy_of_homolysis_kj_per_mol": 368.5}
{"bond": "C-H", "radicals_formed": "CC(=O)NC1C=CCCC1c1[c]cc(C)cc1 + [H] (hydrogen atom)", "enthalpy_of_homolysis_kj_per_mol": 467.6}
{"bond": "C-H", "radicals_formed": "CC(=O)NC1C=CCCC1c1c[c]c(C)cc1 + [H] (hydrogen atom)", "enthalpy_of_homolysis_kj_per_mol": 470.2}
{"bond": "C-H", "radicals_formed": "[CH2]c1ccc(C2CCC=CC2NC(C)=O)cc1 + [H] (hydrogen atom)", "enthalpy_of_homolysis_kj_per_mol": 375.4}

CC(=O)OC1C=CCCC1

{"bond": "C-C", "radicals_formed": "[CH3] (methyl radical) + O=[C]OC1C=CCCC1", "enthalpy_of_homolysis_kj_per_mol": 390.5}
{"bond": "C-O", "radicals_formed": "C[C]=O (acetyl radical) + [O]C1C=CCCC1", "enthalpy_of_homolysis_kj_per_mol": 418.8}
{"bond": "C-O", "radicals_formed": "CC([O])=O + [CH]1C=CCCC1", "enthalpy_of_homolysis_kj_per_mol": 312.4}
{"bond": "C-H", "radicals_formed": "[CH2]C(=O)OC1C=CCCC1 + [H] (hydrogen atom)", "enthalpy_of_homolysis_kj_per_mol": 412.6}
{"bond": "C-H", "radicals_formed": "CC(=O)O[C]1C=CCCC1 + [H] (hydrogen atom)", "enthalpy_of_homolysis_kj_per_mol": 356.0}
{"bond": "C-H", "radicals_formed": "CC(=O)OC1[C]=CCCC1 + [H] (hydrogen atom)", "enthalpy_of_homolysis_kj_per_mol": 463.9}
{"bond": "C-H", "radicals_formed": "CC(=O)OC1C=[C]CCC1 + [H] (hydrogen atom)", "enthalpy_of_homolysis_kj_per_mol": 456.4}
{"bond": "C-H", "radicals_formed": "CC(=O)OC1C=C[CH]CC1 + [H] (hydrogen atom)", "enthalpy_of_homolysis_kj_per_mol": 352.3}
{"bond": "C-H", "radicals_formed": "CC(=O)OC1C=CC[CH]C1 + [H] (hydrogen atom)", "enthalpy_of_homolysis_kj_per_mol": 413.6}
{"bond": "C-H", "radicals_formed": "CC(=O)OC1[CH]CCC=C1 + [H] (hydrogen atom)", "enthalpy_of_homolysis_kj_per_mol": 419.1}

CC(=O)OC1C=CCCC1C1CO1

{"bond": "C-C", "radicals_formed": "[CH3] (methyl radical) + O=[C]OC1C=CCCC1C1CO1", "enthalpy_of_homolysis_kj_per_mol": 394.3}
{"bond": "C-O", "radicals_formed": "C[C]=O (acetyl radical) + [O]C1C=CCCC1C1CO1", "enthalpy_of_homolysis_kj_per_mol": 420.5}
{"bond": "C-O", "radicals_formed": "CC([O])=O + [CH]1C=CCCC1C1CO1", "enthalpy_of_homolysis_kj_per_mol": 313.5}
{"bond": "C-C", "radicals_formed": "CC(=O)OC1[CH]CCC=C1 + [CH]1CO1", "enthalpy_of_homolysis_kj_per_mol": 405.3}
{"bond": "C-H", "radicals_formed": "[CH2]C(=O)OC1C=CCCC1C1CO1 + [H] (hydrogen atom)", "enthalpy_of_homolysis_kj_per_mol": 415.9}
{"bond": "C-H", "radicals_formed": "CC(=O)O[C]1C=CCCC1C1CO1 + [H] (hydrogen atom)", "enthalpy_of_homolysis_kj_per_mol": 360.0}
{"bond": "C-H", "radicals_formed": "CC(=O)OC1[C]=CCCC1C1CO1 + [H] (hydrogen atom)", "enthalpy_of_homolysis_kj_per_mol": 466.9}
{"bond": "C-H", "radicals_formed": "CC(=O)OC1C=[C]CCC1C1CO1 + [H] (hydrogen atom)", "enthalpy_of_homolysis_kj_per_mol": 460.1}
{"bond": "C-H", "radicals_formed": "CC(=O)OC1C=C[CH]CC1C1CO1 + [H] (hydrogen atom)", "enthalpy_of_homolysis_kj_per_mol": 353.8}
{"bond": "C-H", "radicals_formed": "CC(=O)OC1C=CC[CH]C1C1CO1 + [H] (hydrogen atom)", "enthalpy_of_homolysis_kj_per_mol": 416.4}
{"bond": "C-H", "radicals_formed": "CC(=O)OC1C=CCC[C]1C1CO1 + [H] (hydrogen atom)", "enthalpy_of_homolysis_kj_per_mol": 399.6}
{"bond": "C-H", "radicals_formed": "CC(=O)OC1C=CCCC1[C]1CO1 + [H] (hydrogen atom)", "enthalpy_of_homolysis_kj_per_mol": 433.3}
{"bond": "C-H", "radicals_formed": "CC(=O)OC1C=CCCC1C1[CH]O1 + [H] (hydrogen atom)", "enthalpy_of_homolysis_kj_per_mol": 434.9}